Weakest bonds of unstable molecules, calculated (gas phase, 298.15 K, ±0.03 eV)

molecule,weakest bond,bond dissociation enthalpy (eV)
O=C(CN[N+](=O)[O-])OCc1ccccc1,N-N,2.170